A relaxed molecule: calculated positions (Å); atoms in no particular order

atom x y z
O1 1.204 1.699 -1.837
H2 -0.647 1.884 -0.966
O3 0.383 -1.628 2.182
C4 -0.847 -0.507 0.424
H5 -0.475 0.548 -2.101
C6 0.354 0.182 -0.172
H7 -1.345 -1.104 -0.347
H8 1.926 1.349 -1.292
C9 0.048 1.112 -1.320
H10 -1.595 0.243 0.704
H11 1.678 -0.572 0.957
H12 -1.593 -1.872 1.976
N13 1.569 0.065 0.173
C14 -0.659 -1.402 1.619

Bonds of each atom but hydrogen, with their lengths:
O1: H8 0.970, C9 1.396
O3: C14 1.206
C4: C6 1.507, H7 1.095, H10 1.096, C14 1.505
C6: C4 1.507, C9 1.509, N13 1.268
C9: O1 1.396, H2 1.097, H5 1.096, C6 1.509
N13: C6 1.268, H11 1.016
C14: O3 1.206, C4 1.505, H12 1.105

Double bonds: O3=C14, C6=N13

SMILES: N=C(CO)CC=O

Atoms in the order of the SMILES: N13, C6, C9, O1, C4, C14, O3